Reaction energies, computed (gas phase, 298.15 K, ±3 kJ/mol):

reaction: type | reaction enthalpy (kJ/mol)
COCCOP(=O)(O)OP(=O)(O)O + C (methane) ⇌ CCOP(=O)(O)OP(=O)(O)O + COC (dimethyl ether): exchange of groups with methane | 16
COCCOP(=O)(O)OP(=O)(O)O + C (methane) ⇌ CCOC + COP(=O)(O)OP(=O)(O)O: exchange of groups with methane | 19
COCCOP(=O)(O)OP(=O)(O)O + ClCl (chlorine) ⇌ O=P(O)(O)OP(=O)(O)OCCOCCl + Cl (hydrogen chloride): chlorination of a saturated carbon | -120
COCCOP(=O)(O)OP(=O)(O)O + ClCl (chlorine) ⇌ COC(Cl)COP(=O)(O)OP(=O)(O)O + Cl (hydrogen chloride): chlorination of a saturated carbon | -125
COCCOP(=O)(O)OP(=O)(O)O + O (water) ⇌ COCCO + O=P(O)(O)OP(=O)(O)O: hydrolysis of the phosphate | 5